# Bond dissociation enthalpies (calculated, isolated molecules, 298.15 K, ±0.5 kcal/mol)

## C#CCC=CC=C

| bond | radicals formed | bond dissociation enthalpy (kcal/mol) |
| --- | --- | --- |
| C-H | C#C[CH]C=CC=C + [H] | 74.7 |
| C-C | C#C[CH2] + [CH]=CC=C | 90.5 |
| C-H | C#CCC=C[C]=C + [H] | 101.7 |
| C-H | C#CCC=[C]C=C + [H] | 103.0 |
| C-C | [C]#C + [CH2]C=CC=C | 104.8 |
| C-H | C#CC[C]=CC=C + [H] | 110.3 |
| C-H | [CH]=CC=CCC#C + [H] | 111.9 |
| C-C | [CH]=CCC#C + [CH]=C | 116.9 |
| C-H | [C]#CCC=CC=C + [H] | 133.4 |

## C#CCC=CC=CC#CC

| bond | radicals formed | bond dissociation enthalpy (kcal/mol) |
| --- | --- | --- |
| C-H | C#C[CH]C=CC=CC#CC + [H] | 73.0 |
| C-H | C#CCC=CC=CC#C[CH2] + [H] | 86.3 |
| C-C | C#C[CH2] + [CH]=CC=CC#CC | 90.5 |
| C-H | C#CCC=[C]C=CC#CC + [H] | 99.3 |
| C-H | C#CCC=CC=[C]C#CC + [H] | 101.8 |
| C-C | [C]#C + [CH2]C=CC=CC#CC | 102.7 |
| C-H | C#CCC=C[C]=CC#CC + [H] | 105.0 |
| C-H | C#CC[C]=CC=CC#CC + [H] | 110.1 |
| C-C | [C]#CC=CC=CCC#C + [CH3] | 120.1 |
| C-C | [CH]=CCC#C + [CH]=CC#CC | 120.5 |
| C-H | [C]#CCC=CC=CC#CC + [H] | 133.4 |
| C-C | [CH]=CC=CCC#C + [C]#CC | 139.6 |

## C#CCC=CC=CC(C)C

| bond | radicals formed | bond dissociation enthalpy (kcal/mol) |
| --- | --- | --- |
| C-C | C#CCC=CC=C[CH]C + [CH3] | 68.8 |
| C-H | C#C[CH]C=CC=CC(C)C + [H] | 74.5 |
| C-H | C#CCC=CC=C[C](C)C + [H] | 77.9 |
| C-C | C#C[CH2] + [CH]=CC=CC(C)C | 90.5 |
| C-C | [CH]=CC=CCC#C + C[CH]C | 100.3 |
| C-H | C#CCC=C[C]=CC(C)C + [H] | 101.5 |
| C-H | C#CCC=CC=CC([CH2])C + [H] | 102.5 |
| C-H | C#CCC=[C]C=CC(C)C + [H] | 102.7 |
| C-C | [C]#C + [CH2]C=CC=CC(C)C | 104.9 |
| C-H | C#CCC=CC=[C]C(C)C + [H] | 109.2 |
| C-H | C#CC[C]=CC=CC(C)C + [H] | 110.3 |
| C-C | [CH]=CCC#C + [CH]=CC(C)C | 117.6 |
| C-H | [C]#CCC=CC=CC(C)C + [H] | 133.3 |

## C#CCC=CC=CCOC

| bond | radicals formed | bond dissociation enthalpy (kcal/mol) |
| --- | --- | --- |
| C-O | C#CCC=CC=C[CH2] + C[O] | 65.2 |
| C-H | C#C[CH]C=CC=CCOC + [H] | 74.5 |
| C-H | C#CCC=CC=C[CH]OC + [H] | 76.0 |
| C-O | C#CCC=CC=CC[O] + [CH3] | 83.9 |
| C-C | C#C[CH2] + [CH]=CC=CCOC | 90.6 |
| C-H | C#CCC=CC=CCO[CH2] + [H] | 96.4 |
| C-C | [CH]=CC=CCC#C + [CH2]OC | 98.2 |
| C-H | C#CCC=[C]C=CCOC + [H] | 102.4 |
| C-H | C#CCC=C[C]=CCOC + [H] | 103.2 |
| C-C | [C]#C + [CH2]C=CC=CCOC | 104.9 |
| C-H | C#CCC=CC=[C]COC + [H] | 110.3 |
| C-H | C#CC[C]=CC=CCOC + [H] | 110.3 |
| C-C | [CH]=CCC#C + [CH]=CCOC | 117.8 |
| C-H | [C]#CCC=CC=CCOC + [H] | 133.3 |